Vibrations (computed, gas phase, harmonic)

**COC(=O)C1=CCC[C@@H]1c1ccc(OC)cc1, C14H16O3**

Harmonic vibrations (cm^-1): 14, 37, 51, 78, 99, 119, 139, 152, 167, 196, 219, 248, 265, 315, 335, 355, 378, 422, 449, 484, 512, 552, 582, 643, 676, 734, 754, 777, 794, 818, 823, 844, 852, 892, 906, 932, 949, 974, 976, 999, 1030, 1044, 1062, 1084, 1126, 1129, 1164, 1183, 1186, 1196, 1212, 1214, 1224, 1239, 1264, 1269, 1288, 1308, 1324, 1336, 1338, 1371, 1393, 1456, 1479, 1480, 1485, 1496, 1503, 1506, 1509, 1518, 1553, 1630, 1663, 1675, 1773, 3020, 3029, 3058, 3063, 3074, 3084, 3087, 3119, 3144, 3156, 3174, 3176, 3176, 3204, 3212, 3219
Zero-point energy: 171.9 kcal/mol
Entropy at 298.15 K (vibrations below 60 cm^-1 counted as 60): 535.2 J/(mol K)
Rotational constants (GHz): 0.765, 0.268, 0.229

**COC(=O)[C@@H]1C[C@@H](NC(=O)n2cncn2)C[C@@H]1/C=N\c1nc[nH]n1, C13H16N8O3**

Harmonic vibrations (cm^-1): 17, 29, 33, 40, 45, 52, 70, 91, 98, 122, 139, 154, 164, 179, 183, 226, 239, 267, 302, 312, 352, 384, 415, 435, 507, 519, 537, 548, 558, 601, 624, 640, 642, 677, 684, 729, 744, 771, 776, 812, 841, 864, 870, 871, 899, 900, 918, 946, 966, 968, 992, 995, 1002, 1011, 1020, 1063, 1082, 1096, 1108, 1120, 1144, 1152, 1181, 1183, 1185, 1210, 1214, 1230, 1244, 1249, 1265, 1285, 1293, 1297, 1302, 1317, 1325, 1327, 1337, 1369, 1400, 1411, 1412, 1425, 1434, 1481, 1482, 1488, 1491, 1493, 1497, 1507, 1548, 1551, 1577, 1711, 1773, 1793, 3060, 3065, 3074, 3081, 3112, 3117, 3126, 3128, 3136, 3147, 3183, 3269, 3273, 3290, 3612, 3680
Zero-point energy: 197.5 kcal/mol
Entropy at 298.15 K (vibrations below 60 cm^-1 counted as 60): 643.8 J/(mol K)
Rotational constants (GHz): 0.334, 0.140, 0.106

**COC(=O)[C@@H]1C[C@H](NC(=O)n2cncn2)C[C@@H]1/C=N/c1nc[nH]n1, C13H16N8O3**

Harmonic vibrations (cm^-1): 12, 20, 25, 30, 32, 40, 70, 78, 102, 113, 120, 143, 158, 180, 187, 221, 228, 254, 298, 328, 353, 378, 419, 436, 445, 504, 526, 544, 552, 584, 639, 680, 682, 688, 693, 737, 772, 776, 790, 812, 844, 859, 873, 877, 898, 905, 913, 946, 967, 982, 994, 994, 1010, 1019, 1029, 1043, 1070, 1082, 1110, 1120, 1142, 1157, 1176, 1183, 1186, 1202, 1213, 1228, 1230, 1252, 1258, 1281, 1287, 1298, 1306, 1315, 1334, 1341, 1351, 1375, 1387, 1396, 1409, 1416, 1440, 1479, 1482, 1486, 1491, 1496, 1502, 1509, 1548, 1557, 1568, 1692, 1791, 1798, 3056, 3064, 3065, 3074, 3077, 3084, 3109, 3130, 3134, 3148, 3181, 3268, 3272, 3290, 3530, 3677
Zero-point energy: 197.2 kcal/mol
Entropy at 298.15 K (vibrations below 60 cm^-1 counted as 60): 647.3 J/(mol K)
Rotational constants (GHz): 0.312, 0.166, 0.120

**OCCc1ccc(/N=C/c2cc(C(F)F)co2)nc1, C13H12F2N2O2**

Harmonic vibrations (cm^-1): 14, 26, 34, 42, 58, 80, 110, 124, 155, 168, 186, 233, 270, 315, 325, 337, 387, 402, 423, 462, 479, 527, 540, 574, 594, 620, 656, 666, 746, 781, 796, 814, 830, 857, 866, 884, 889, 946, 962, 982, 996, 1007, 1010, 1038, 1054, 1091, 1107, 1109, 1141, 1175, 1186, 1188, 1223, 1231, 1244, 1258, 1287, 1301, 1328, 1358, 1366, 1389, 1392, 1401, 1418, 1434, 1454, 1484, 1506, 1514, 1574, 1615, 1637, 1654, 1667, 3018, 3046, 3095, 3100, 3109, 3111, 3149, 3184, 3218, 3274, 3296, 3826
Zero-point energy: 147.8 kcal/mol
Entropy at 298.15 K (vibrations below 60 cm^-1 counted as 60): 564.6 J/(mol K)
Rotational constants (GHz): 1.488, 0.102, 0.098